# Calculated geometry (isolated molecules, Å, at the energy minimum)

15
C7H5ClN2
C 1.4759 -1.8217 -0.0607
H -1.6931 2.2958 0.8700
C -1.0425 1.4557 0.6770
C 0.6288 -0.7005 0.2004
H -0.4806 -0.2607 -2.8552
C -0.8541 1.0036 -0.6160
H 0.9478 -0.7349 2.3270
C -0.0142 -0.0838 -0.8854
N 0.2210 -0.4979 -2.1775
C 0.4434 -0.2438 1.5087
N 2.1378 -2.7294 -0.3469
C -0.3910 0.8314 1.7388
Cl -0.6350 1.4048 3.3514
H -1.3564 1.4987 -1.4358
H 0.6123 -1.4175 -2.2961
SMILES: N#Cc1cc(Cl)ccc1N

19
C6H11BrO
H -1.8594 -0.3842 -0.4420
H -0.8609 1.4711 -1.7044
H -0.0576 -2.1137 0.2206
H -0.0221 0.4881 1.8182
H 1.0241 -1.7515 1.5577
C -0.5403 -0.2846 1.2429
H 1.4224 0.4919 -2.0693
O -2.2551 1.3006 0.5564
C 0.7074 0.0159 -1.4001
C 1.4360 -0.7074 -0.2803
Br 2.6724 0.5312 0.6222
C -1.2831 0.3764 0.0917
H -1.2569 -0.7643 1.9090
H 2.1022 -1.4675 -0.6774
H 0.2164 1.8357 -0.3599
C 0.4731 -1.3034 0.7324
C -0.3076 1.0269 -0.8775
H -1.7955 1.9913 1.0399
H 0.1845 -0.7524 -1.9801
SMILES: O[C@@H]1CC[C@H](Br)CC1

25
C11H10O4
H 4.2684 -1.6796 -2.0044
O -1.6780 0.8040 3.1351
H -2.5941 2.0672 4.4102
H -1.9547 2.8526 2.9520
H -0.4203 -1.2249 2.5965
H -0.3249 -0.1388 -2.9863
O -4.2132 0.8976 2.0891
O 0.2089 -0.2468 -0.5050
C -2.4576 1.9627 3.3340
C -0.4290 -0.5609 1.7478
C 1.1113 -0.6123 -1.4824
C 2.8455 -1.2386 -3.5485
H -4.4394 2.7680 2.8024
H 3.5213 -1.4843 -4.3543
C 0.2074 -0.9542 0.6371
C 2.4003 -1.0331 -1.1837
C 0.6814 -0.4818 -2.7963
C 1.5550 -0.7962 -3.8278
C 3.2630 -1.3531 -2.2289
C -1.1513 0.7055 1.8824
H 1.2252 -0.6991 -4.8521
H 0.7285 -1.9035 0.6034
O -1.2746 1.5720 1.0561
C -3.8149 1.8643 2.6815
H 2.7357 -1.0868 -0.1579
SMILES: O=CCOC(=O)/C=C\Oc1ccccc1

18
C7H10O
H 2.9652 0.0237 -1.3006
C 1.1339 1.8441 -0.8877
C 1.0053 0.5522 -0.5613
C -2.6835 -0.5366 1.3034
C 2.0828 -0.3969 -0.8329
H -0.6646 -0.7826 -0.5212
H 2.9028 -2.3357 -0.7823
H 1.2060 -2.1793 -0.0839
C -0.2270 0.0094 0.0959
H -2.0533 -1.4070 1.2223
H -3.6539 -0.6527 1.7578
O -1.1717 1.0426 0.2807
C 2.0579 -1.7050 -0.5507
H 0.0300 -0.4323 1.0646
H 2.0406 2.1968 -1.3589
C -2.3307 0.6761 0.8742
H 0.3472 2.5542 -0.6905
H -2.9867 1.5289 0.9711
SMILES: C=COCC(=C)C=C

28
C10H16OS
C -0.3233 -1.7254 -3.4011
H 0.7973 -1.4373 2.8191
H 0.6551 -1.7809 -3.8775
C 1.5509 0.5666 2.3016
H -0.7927 -0.7881 -3.7021
H -0.8279 2.9554 -0.0081
C 1.2100 1.8360 1.5531
H -2.1976 -2.5524 -1.5903
O 1.1326 0.4880 3.6657
C -1.5779 -1.7332 -1.2277
C -1.0322 2.8959 1.0524
H -0.9319 -2.5487 -3.7746
H -0.3796 2.3323 2.9611
S 1.5319 1.5895 -0.2163
H 0.2566 -2.7495 -1.6237
C -0.2039 -1.7885 -1.8775
C 0.5322 -0.3943 2.7080
H 2.5558 0.2013 2.1232
H -0.5078 -0.1830 2.4906
H -0.5733 0.3734 -0.1394
H -1.5141 -1.8124 -0.1426
H 1.7436 -0.7560 -1.7977
C -0.1508 2.3738 1.9020
H -2.0851 -0.7987 -1.4721
C 0.4151 0.2809 -0.5711
H -1.9736 3.2858 1.4112
H 1.9568 2.5859 1.8332
C 0.7339 -0.7165 -1.3993
SMILES: C=C[C@H](S/C=C/C(C)C)[C@@H]1CO1

28
C10H16OS
C -0.1454 -1.4066 3.8845
H 2.7727 1.4232 -3.1151
H -0.0038 0.9714 -4.4228
H -1.2101 -1.7396 0.9075
C -3.0874 -1.0487 1.5430
H 1.1480 -0.3254 -4.1036
C 0.3257 0.2504 -3.6748
H 1.9302 -0.7921 -1.7154
H -1.6197 0.8907 2.4512
H -1.0504 -1.9899 3.7770
H 2.2207 2.4779 -1.8125
O 0.7534 -1.4899 2.7715
H -0.0656 1.5183 -1.9921
C -0.9555 0.1635 1.9777
H 1.5823 2.6821 -3.4493
C 1.2246 -0.0376 -1.3794
H -3.6569 -0.2844 2.0561
C -1.7631 -0.9676 1.4278
C 1.9057 1.9483 -2.7106
H 0.3330 -1.4249 4.8546
H 1.2524 -0.8247 0.5774
S -0.1792 1.1401 0.6423
C 0.7797 0.9611 -2.4029
H -3.6365 -1.8755 1.1163
C 0.0677 -0.2582 3.0050
C 0.8623 -0.0705 -0.0928
H -0.4967 -0.4340 -3.4715
H 0.7119 0.5426 3.3509
SMILES: C=C[C@H](S/C=C\C(C)C)[C@H]1CO1